# Conformers (computed, isolated molecules, atoms numbered as in the SMILES, hydrogens last, ±0.1 kcal/mol)

## C=CCC/C(C)=N/O

conformer	shape	energy above the lowest (kcal/mol)
1	C1-C2-C3-C4 -121°; C2-C3-C4-C5 60°; C3-C4-C5-C6 61°; C5-N7-O8-H19 179°	0.00
2	C1-C2-C3-C4 -118°; C2-C3-C4-C5 179°; C3-C4-C5-C6 -67°; C5-N7-O8-H19 -179°	0.16
3	C1-C2-C3-C4 117°; C2-C3-C4-C5 175°; C3-C4-C5-C6 -67°; C5-N7-O8-H19 -178°	0.22
4	C1-C2-C3-C4 -117°; C2-C3-C4-C5 -177°; C3-C4-C5-C6 -180°; C5-N7-O8-H19 -180°	0.26
5	C1-C2-C3-C4 0°; C2-C3-C4-C5 177°; C3-C4-C5-C6 -67°; C5-N7-O8-H19 -179°	0.39

19
C=CCC/C(C)=N/O conformer 1, 0.00 kcal/mol
C 0.446 -0.731 -2.388
C -0.277 -1.252 -1.399
C -1.375 -0.529 -0.684
C -1.114 -0.426 0.825
C 0.158 0.303 1.131
C 0.332 1.723 0.692
N 1.056 -0.364 1.749
O 2.211 0.418 1.957
H 0.262 0.273 -2.747
H 1.238 -1.292 -2.863
H -0.059 -2.258 -1.055
H -2.321 -1.056 -0.829
H -1.496 0.466 -1.116
H -1.054 -1.421 1.265
H -1.948 0.099 1.295
H 1.029 1.772 -0.145
H -0.619 2.148 0.380
H 0.752 2.320 1.498
H 2.778 -0.192 2.432

19
C=CCC/C(C)=N/O conformer 2, 0.16 kcal/mol
C -1.269 0.193 -3.134
C -1.594 0.075 -1.848
C -0.712 0.480 -0.710
C -0.351 -0.714 0.182
C 0.546 -0.314 1.312
C 1.942 0.151 1.033
N 0.042 -0.373 2.485
O 0.973 0.061 3.451
H -1.940 -0.128 -3.917
H -0.321 0.619 -3.434
H -2.554 -0.358 -1.582
H 0.194 0.947 -1.101
H -1.221 1.225 -0.093
H -1.257 -1.160 0.593
H 0.151 -1.471 -0.425
H 2.649 -0.393 1.657
H 2.194 0.005 -0.014
H 2.048 1.207 1.280
H 0.480 -0.051 4.266

19
C=CCC/C(C)=N/O conformer 3, 0.22 kcal/mol
C -2.509 -0.427 2.327
C -1.268 -0.712 1.940
C -0.760 -0.555 0.542
C 0.370 0.478 0.460
C 0.956 0.560 -0.915
C 1.718 -0.598 -1.482
N 0.749 1.648 -1.554
O 1.324 1.590 -2.841
H -2.821 -0.548 3.354
H -3.246 -0.067 1.621
H -0.552 -1.066 2.676
H -0.395 -1.519 0.177
H -1.575 -0.249 -0.116
H 1.159 0.204 1.165
H -0.007 1.459 0.744
H 1.877 -1.363 -0.726
H 1.180 -1.036 -2.322
H 2.680 -0.260 -1.864
H 1.120 2.461 -3.187

19
C=CCC/C(C)=N/O conformer 4, 0.26 kcal/mol
C -3.207 -0.747 -1.158
C -2.260 -1.015 -0.261
C -1.229 -0.036 0.205
C 0.176 -0.497 -0.163
C 1.289 0.386 0.316
C 2.701 0.011 -0.010
N 0.974 1.427 0.986
O 2.127 2.146 1.361
H -3.290 0.236 -1.605
H -3.923 -1.495 -1.465
H -2.207 -2.013 0.165
H -1.288 0.085 1.288
H -1.421 0.945 -0.230
H 0.261 -0.590 -1.250
H 0.355 -1.503 0.230
H 2.730 -0.911 -0.584
H 3.181 0.805 -0.580
H 3.279 -0.115 0.905
H 1.751 2.881 1.850

## C=CCC/C(C)=N\O

conformer	shape	energy above the lowest (kcal/mol)
1	C1-C2-C3-C4 -116°; C2-C3-C4-C5 64°; C3-C4-C5-C6 -101°; C5-N7-O8-H19 178°	0.00
2	C1-C2-C3-C4 117°; C2-C3-C4-C5 180°; C3-C4-C5-C6 95°; C5-N7-O8-H19 -178°	0.05
3	C1-C2-C3-C4 -115°; C2-C3-C4-C5 -57°; C3-C4-C5-C6 104°; C5-N7-O8-H19 -178°	0.32
4	C1-C2-C3-C4 2°; C2-C3-C4-C5 178°; C3-C4-C5-C6 -95°; C5-N7-O8-H19 178°	0.34
5	C1-C2-C3-C4 -6°; C2-C3-C4-C5 -65°; C3-C4-C5-C6 -46°; C5-N7-O8-H19 -179°	0.38

19
C=CCC/C(C)=N\O conformer 1, 0.00 kcal/mol
C -2.135 -1.036 -0.815
C -1.139 -0.363 -1.388
C 0.308 -0.716 -1.249
C 1.118 0.371 -0.523
C 0.673 0.553 0.899
C -0.213 1.702 1.257
N 0.996 -0.232 1.856
O 1.828 -1.279 1.402
H -1.939 -1.909 -0.207
H -3.166 -0.737 -0.941
H -1.369 0.513 -1.988
H 0.411 -1.656 -0.707
H 0.746 -0.857 -2.240
H 1.011 1.321 -1.050
H 2.171 0.093 -0.533
H -1.130 1.661 0.667
H -0.464 1.674 2.313
H 0.284 2.646 1.029
H 2.010 -1.750 2.217

19
C=CCC/C(C)=N\O conformer 2, 0.05 kcal/mol
C -2.167 2.278 -0.804
C -1.092 1.586 -1.177
C -0.125 0.947 -0.233
C -0.102 -0.580 -0.397
C 0.877 -1.212 0.545
C 0.389 -1.740 1.855
N 2.133 -1.306 0.325
O 2.474 -0.758 -0.930
H -2.396 2.433 0.243
H -2.839 2.712 -1.530
H -0.894 1.446 -2.235
H 0.882 1.323 -0.417
H -0.392 1.207 0.794
H 0.167 -0.826 -1.424
H -1.098 -0.978 -0.200
H -0.314 -2.558 1.692
H 1.220 -2.095 2.458
H -0.142 -0.959 2.400
H 3.419 -0.922 -0.965

19
C=CCC/C(C)=N\O conformer 3, 0.32 kcal/mol
C 0.885 -2.088 -1.786
C 0.236 -1.469 -0.800
C -0.809 -0.418 -1.005
C -0.388 0.962 -0.472
C -0.040 0.942 0.989
C 1.396 0.987 1.403
N -0.900 0.884 1.934
O -2.217 0.855 1.427
H 1.632 -2.842 -1.583
H 0.677 -1.859 -2.823
H 0.468 -1.731 0.228
H -1.030 -0.329 -2.069
H -1.729 -0.711 -0.498
H 0.479 1.313 -1.032
H -1.208 1.663 -0.630
H 1.853 1.917 1.064
H 1.483 0.918 2.483
H 1.947 0.169 0.938
H -2.736 0.839 2.233

19
C=CCC/C(C)=N\O conformer 4, 0.34 kcal/mol
C 2.912 -0.473 -0.202
C 2.115 -0.545 0.863
C 0.643 -0.262 0.885
C 0.045 0.104 -0.472
C -1.435 0.321 -0.360
C -2.362 -0.809 -0.672
N -1.978 1.415 0.020
O -1.004 2.396 0.305
H 3.966 -0.694 -0.120
H 2.542 -0.192 -1.178
H 2.547 -0.831 1.816
H 0.126 -1.137 1.289
H 0.446 0.552 1.586
H 0.518 1.010 -0.847
H 0.230 -0.701 -1.186
H -2.116 -1.678 -0.061
H -3.393 -0.520 -0.485
H -2.254 -1.106 -1.716
H -1.548 3.151 0.534